# Calculated bond lengths and angles (isolated molecules, atoms numbered as in the SMILES, hydrogens last)

## C[C@H]1[C@H](CNc2ccncc2)CCCC[C@@H]1P(C)C

bond	length (Å)
C1-C2	1.529
C2-C3	1.545
C3-C4	1.534
C4-N5	1.451
N5-C6	1.375
C6:C7	1.402
C7:C8	1.383
C8:N9	1.339
N9:C10	1.334
C10:C11	1.388
C3-C12	1.534
C12-C13	1.526
C13-C14	1.522
C14-C15	1.528
C15-C16	1.531
C16-P17	1.870
P17-C18	1.839
P17-C19	1.837
C16-C2	1.549
C11:C6	1.399

angle	value (degrees)
C1-C2-C3	108.9
C1-C2-C16	108.8
C3-C2-C16	117.9
C2-C3-C4	112.3
C2-C3-C12	115.6
C4-C3-C12	112.8
C3-C4-N5	114.1
C4-N5-C6	122.1
N5-C6-C7	120.3
N5-C6-C11	123.1
C7-C6-C11	116.6
C6-C7-C8	119.5
C7-C8-N9	124.5
C8-N9-C10	115.5

## C[C@H]1[C@@H](CNc2ccncc2)CCCC[C@H]1P(C)C

bond	length (Å)
C1-C2	1.526
C2-C3	1.538
C3-C4	1.535
C4-N5	1.449
N5-C6	1.373
C6:C7	1.402
C7:C8	1.382
C8:N9	1.339
N9:C10	1.334
C10:C11	1.388
C3-C12	1.529
C12-C13	1.535
C13-C14	1.528
C14-C15	1.531
C15-C16	1.527
C16-P17	1.869
P17-C18	1.841
P17-C19	1.838
C16-C2	1.540
C11:C6	1.399

angle	value (degrees)
C1-C2-C3	113.4
C1-C2-C16	113.6
C3-C2-C16	111.9
C2-C3-C4	110.8
C2-C3-C12	116.4
C4-C3-C12	108.0
C3-C4-N5	114.9
C4-N5-C6	122.0
N5-C6-C7	120.5
N5-C6-C11	122.9
C7-C6-C11	116.6
C6-C7-C8	119.4
C7-C8-N9	124.6
C8-N9-C10	115.5

## CP(C)C[C@H](O)[C@H](O)C(F)F

bond	length (Å)
C1-P2	1.832
P2-C3	1.834
P2-C4	1.845
C4-C5	1.521
C5-O6	1.420
C5-C7	1.526
C7-O8	1.408
C7-C9	1.515
C9-F10	1.370
C9-F11	1.353

angle	value (degrees)
C1-P2-C3	99.9
C1-P2-C4	99.1
C3-P2-C4	99.8
P2-C4-C5	111.4
C4-C5-O6	111.6
C4-C5-C7	111.4
O6-C5-C7	106.1
C5-C7-O8	111.5
C5-C7-C9	110.7
O8-C7-C9	110.8
C7-C9-F10	108.4
C7-C9-F11	110.4
F10-C9-F11	106.7

## CP(C)C[C@H](O)[C@@H](O)C(F)F

bond	length (Å)
C1-P2	1.836
P2-C3	1.839
P2-C4	1.852
C4-C5	1.523
C5-O6	1.420
C5-C7	1.521
C7-O8	1.415
C7-C9	1.514
C9-F10	1.353
C9-F11	1.367

angle	value (degrees)
C1-P2-C3	98.3
C1-P2-C4	97.9
C3-P2-C4	100.8
P2-C4-C5	114.8
C4-C5-O6	111.0
C4-C5-C7	112.6
O6-C5-C7	109.6
C5-C7-O8	107.0
C5-C7-C9	111.3
O8-C7-C9	109.7
C7-C9-F10	109.6
C7-C9-F11	108.4
F10-C9-F11	107.3